Calculated isomers (gas phase, 298.15 K)

C11H10F3NO (±3 kJ/mol):

isomer,relative enthalpy (kJ/mol)
O=C1CC[C@@H](c2ccc(C(F)(F)F)cc2)N1,0
O=C1C[C@@H](C(F)(F)F)CN1c1ccccc1,7
O=C1C[C@@H](c2ccccc2)CN1C(F)(F)F,24
C[C@@H]1C(=O)N[C@H]1c1ccc(C(F)(F)F)cc1,70
C=C[C@@H](NC(=O)c1ccccc1)C(F)(F)F,74

C10H14ClOP (±2 kJ/mol):

isomer,relative enthalpy (kJ/mol)
CP(C)C[C@@H](O)c1ccc(Cl)cc1,0
CP(C)[C@@H](O)Cc1ccccc1Cl,5
CP(C)[C@@H](O)Cc1ccc(Cl)cc1,9
CP(C)[C@@H](Cl)COc1ccccc1,36

C10H19NO (±0.9 kJ/mol):

isomer,relative enthalpy (kJ/mol)
C=C[C@@H]1CCN[C@@]1(O)C(C)(C)C,0
C=C[C@@H]1CCN[C@]1(O)C(C)(C)C,13

C7H11BrOSi (±1.9 kJ/mol):

isomer,relative enthalpy (kJ/mol)
C[Si](C)(C)c1ccc(Br)o1,0
[SiH3]CC[C@@H](Br)c1ccco1,110

C5H6F3NO2S (±0.9 kJ/mol):

isomer,relative enthalpy (kJ/mol)
C[S@@](=O)/C=N\C(=O)CC(F)(F)F,0
C[S@@](=O)/C=N/C(=O)CC(F)(F)F,9

C15H27N3O4S (±1.4 kJ/mol):

isomer,relative enthalpy (kJ/mol)
C=CN1[C@@H]2[C@@H](O[C@@H](C)C=O)[C@H](C)NC[C@H]2NCC[C@H]1S(C)(=O)=O,0
C=CN1[C@@H]2[C@H](O[C@@H](C)C=O)[C@@H](C)NC[C@H]2NCC[C@H]1S(C)(=O)=O,14
C=CN1[C@@H]2[C@@H](O[C@@H](C)C=O)[C@H](C)NC[C@@H]2NCC[C@H]1S(C)(=O)=O,28
C=CN1[C@@H]2[C@H](O[C@@H](C)C=O)[C@H](C)NC[C@@H]2NCC[C@@H]1S(C)(=O)=O,34

C9H14N2O2 (±1 kJ/mol):

isomer,relative enthalpy (kJ/mol)
C=C[C@@H](N/C=C\CC(C)=O)C(N)=O,0
C=C[C@@H](N/C=C/CC(C)=O)C(N)=O,15

C12H22N2O2S (±1.1 kJ/mol):

isomer,relative enthalpy (kJ/mol)
CO[C@@H]1[C@@H](C(N)=O)C[C@H]2NCCC[C@]2(C)[C@@H]1S,0
CO[C@@H]1[C@@H](C(N)=O)C[C@@H]2NCCC[C@@]2(C)[C@@H]1S,7
CO[C@@H]1[C@@H](C(N)=O)C[C@@H]2NCCC[C@]2(C)[C@@H]1S,12
CO[C@@H]1[C@@H](C(N)=O)C[C@@H]2NCCC[C@]2(C)[C@H]1S,28